Computed reaction energies (isolated molecules, 298.15 K, machine-learned potential, ±0.6 kcal/mol)

| reaction | reaction enthalpy (kcal/mol) | Gibbs energy of reaction (kcal/mol) | log10 K |
| --- | --- | --- | --- |
| COC(Cl)N(C)C=O + hydrogen chloride, Cl ⇌ COCN(C)C=O + chlorine, ClCl | 31.6 | 30.6 | -22.4 |
| CN(C=O)COCCl + hydrogen chloride, Cl ⇌ COCN(C)C=O + chlorine, ClCl | 30.6 | 29.6 | -21.7 |
| CNCOC + formic acid, O=CO ⇌ COCN(C)C=O + water, O | -8.4 | -7.7 | 5.6 |
| COCN(C)C(=O)O + water, O ⇌ COCN(C)C=O + hydrogen peroxide, OO | 81.9 | 80.7 | -59.1 |
| NCNCC(N)=O + formic acid, O=CO ⇌ NCN(C=O)CC(N)=O + water, O | -10.7 | -8.4 | 6.1 |
| NCN(C=O)C(Cl)C(N)=O + hydrogen chloride, Cl ⇌ NCN(C=O)CC(N)=O + chlorine, ClCl | 26.0 | 25.5 | -18.7 |
| NCN(CC(N)=O)C(=O)O + water, O ⇌ NCN(C=O)CC(N)=O + hydrogen peroxide, OO | 81.9 | 80.6 | -59.1 |
| NC(=O)CN(C=O)C(N)Cl + hydrogen chloride, Cl ⇌ NCN(C=O)CC(N)=O + chlorine, ClCl | 31.8 | 31.1 | -22.8 |
| CCN(C=O)CN + formamide, NC=O ⇌ NCN(C=O)CC(N)=O + methane, C | -11.2 | -8.1 | 5.9 |
| acetamide, CC(N)=O + CN(C=O)CN ⇌ NCN(C=O)CC(N)=O + methane, C | -7.2 | -2.6 | 1.9 |
| ammonia, N + NCN(C=O)CC(=O)O ⇌ NCN(C=O)CC(N)=O + water, O | -4.2 | -4.4 | 3.3 |